# Geometry of CS(=O)(=O)c1nnc(NCc2nc3c(S(C)(=O)=O)nncc3s2)s1, C10H10N6O4S4 (computed, isolated molecules, Å, at the energy minimum)

Rotational constants (GHz): 0.268, 0.144, 0.114

34
C10H10N6O4S4
C 0.79 0.38 2.24
C -1.47 2.34 0.37
N 2.26 1.91 3.15
C -2.06 0.50 -1.80
H 2.54 -1.98 2.63
S 0.36 -1.34 2.01
C 1.54 -2.20 2.99
N -0.20 0.26 -2.98
O 0.69 -2.05 -4.89
H 1.43 -1.90 4.03
H -3.49 2.90 -0.06
O 0.61 -1.65 0.63
C -2.64 2.46 -0.58
N -1.04 1.13 -2.34
C 0.03 1.37 1.61
C -0.61 -0.96 -2.91
H 2.33 -3.17 -2.82
O -0.94 -1.54 2.56
H 2.00 3.89 2.74
C 1.74 -2.31 -2.52
H -2.37 3.12 -1.40
N -3.04 1.17 -1.10
C 0.48 2.68 1.77
N -1.08 1.20 0.83
H 1.29 -3.25 2.85
N 1.86 0.64 2.97
S -2.08 -1.21 -2.03
S -0.54 3.73 0.86
O -0.48 -3.49 -3.23
H 1.42 -2.39 -1.48
H -3.50 0.59 -0.42
C 1.61 2.90 2.56
S 0.31 -2.34 -3.54
H 2.27 -1.39 -2.70